A distorted molecule: computed positions (Å) and forces (eV/Å, ±0.009); atoms in the order of the SMILES, hydrogens last

N#CC/C=C/[C@H]1C[C@H]1C(F)F:

Energy above the relaxed shape: 0.158 eV

20
positions, forces
N 0.891 -3.784 -1.468 -0.010 -0.022 -0.007
C 1.458 -2.837 -1.126 0.005 0.021 0.007
C 2.146 -1.613 -0.706 0.019 -0.024 0.003
C 1.226 -0.426 -0.750 -0.018 0.035 -0.003
C 0.959 0.327 0.316 0.018 -0.014 0.033
C 0.059 1.505 0.317 -0.027 -0.059 0.002
C -1.064 1.644 -0.666 0.779 -3.515 1.375
C -1.374 1.381 0.781 0.038 -0.023 -0.019
C -1.903 0.045 1.156 0.001 -0.028 0.021
F -1.594 -0.233 2.455 -0.004 -0.003 -0.008
F -3.260 0.035 1.070 0.009 0.006 -0.002
H 2.535 -1.759 0.301 0.000 0.000 0.001
H 2.999 -1.467 -1.371 -0.001 0.003 -0.002
H 0.775 -0.198 -1.708 0.002 -0.003 0.006
H 1.425 0.081 1.266 -0.007 0.006 -0.025
H 0.534 2.425 0.629 0.006 0.021 0.002
H -1.268 2.544 -1.028 -0.812 3.610 -1.426
H -1.233 0.828 -1.353 0.018 -0.039 0.038
H -1.776 2.187 1.377 -0.011 0.015 0.001
H -1.519 -0.768 0.540 -0.005 0.012 0.006